# Computed enthalpies of isomers (isolated molecules, 298.15 K, ±0.9 kJ/mol)

## C16H19N

isomer: enthalpy above the lowest of these (kJ/mol)
- C[C@H]1NCC[C@H]1Cc1cccc2ccccc12: 7
- C[C@H]1NCC[C@@H]1Cc1cccc2ccccc12: 0

## C4H10ClNSi

- C/N=C(/[SiH3])CCCl: 9
- C/N=C(\[SiH3])CCCl: 0

## C7H9ClO4

- COC(=O)/C(O)=C\C(=O)CCCl: 41
- COC(=O)/C(O)=C/C(=O)CCCl: 0